**Geometry (calculated, isolated molecules, Å, at the energy minimum)**

14
C6H5NO2
N 1.552 0.553 0.460
H 0.347 1.597 -1.582
C -1.436 0.471 -1.552
H -3.596 -2.141 -0.091
C 0.392 0.184 0.058
O 1.467 -1.050 2.186
C -2.973 -1.391 -0.511
O 3.226 0.293 1.977
C 2.025 -0.163 1.607
C -0.217 0.817 -1.091
H -0.150 -0.609 0.574
H 3.457 0.996 1.359
C -2.255 -0.539 -0.977
H -1.839 0.982 -2.417
SMILES: C#C/C=C\C=N\C(=O)O

15
C6H6N2O
C 2.978 2.308 2.537
C -1.752 -1.298 -1.515
C -0.321 0.024 -0.339
N -0.743 -1.175 -0.498
H -1.737 -3.274 -1.017
C 0.697 0.329 0.643
H 0.717 2.383 0.195
N -2.157 -2.582 -1.605
C 1.135 1.591 0.806
H -2.852 -2.830 -2.283
C 2.132 1.963 1.747
H 1.091 -0.485 1.235
O -2.185 -0.393 -2.196
H 3.721 2.601 3.236
H -0.724 0.838 -0.945
SMILES: C#C/C=C/C=N/C(N)=O

15
C6H6N2O
H 3.249 2.146 0.696
O 1.395 1.786 -0.947
H -0.555 0.734 0.046
N 2.954 1.192 0.596
C -2.949 -0.513 0.230
H -4.989 0.314 0.780
H 3.582 0.459 0.864
C -4.037 -0.079 0.522
C -0.549 -0.325 -0.163
N 1.873 -0.463 -0.568
H 0.636 -2.042 -0.734
C 0.704 -0.979 -0.513
H -1.646 -2.111 -0.346
C 2.012 0.932 -0.348
C -1.680 -1.052 -0.113
SMILES: C#C/C=C/C=N\C(N)=O

15
C6H6N2O
H 1.662 1.019 -1.367
H -4.027 1.366 -0.666
H 3.457 -0.252 -0.367
C 1.444 0.306 -0.584
H -2.732 2.049 -1.614
O -2.465 -0.153 0.615
N -0.845 0.877 -0.761
C 2.442 -0.405 -0.025
H 2.032 -2.914 2.652
C -2.172 0.631 -0.261
C 2.148 -2.192 1.882
C 2.262 -1.368 1.007
H -0.203 -0.540 0.597
N -3.059 1.407 -0.918
C 0.057 0.169 -0.189
SMILES: C#C/C=C\C=N\C(N)=O

13
C6H5NO
C -2.539 0.125 -2.986
C 0.685 -0.030 0.748
C -1.635 0.255 -2.196
C -0.564 0.434 -1.282
C -0.425 -0.277 -0.147
O 2.188 0.810 2.932
H 1.395 0.754 0.472
C 1.911 -0.328 2.648
H -3.338 0.004 -3.675
H 0.170 1.192 -1.528
H -1.135 -1.042 0.132
H 2.452 -1.188 3.059
N 0.834 -0.708 1.824
SMILES: C#C/C=C/C=N/C=O

13
C6H5NO
H -2.665 2.846 2.402
C 2.564 -0.697 -0.908
N 1.472 -1.504 -1.231
C 0.286 -1.201 -0.867
O 2.744 0.418 -1.329
C -0.110 -0.078 -0.032
H -2.142 -0.616 -0.064
H 0.643 0.619 0.307
C -1.403 0.089 0.301
H -0.515 -1.858 -1.202
C -2.301 2.051 1.800
H 3.305 -1.223 -0.289
C -1.876 1.154 1.112
SMILES: C#C/C=C/C=N\C=O